# Proton affinities (calculated, gas phase, 298.15 K, ±0.6 kcal/mol)

## CC(=O)c1cc2cccc(Br)c2[nH]1

ion formed: atom; proton affinity (kcal/mol)
CC(=[OH+])c1cc2cccc(Br)c2[nH]1: O; 209.9

## CC(=O)c1cc2cccc(C(C)(C)C)c2[nH]1

CC(=[OH+])c1cc2cccc(C(C)(C)C)c2[nH]1: O; 215.3

## CC(=O)c1cc2cccc(C(C)=O)c2[nH]1

CC(=O)c1cc2cccc(C(C)=[OH+])c2[nH]1: O; 209.4

## CC(=O)c1cc2cccc(C(N)=O)c2[nH]1

CC(=[OH+])c1cc2cccc(C(N)=O)c2[nH]1: O; 214.8
CC(=O)c1cc2cccc(C(N)=[OH+])c2[nH]1: O; 211.0